# Calculated conformers of CC(C)(C)[C@H]1CC[C@H](O)CC1 (isolated molecules, atoms numbered as in the SMILES, hydrogens last, ±0.4 kJ/mol)

conformer	shape	ΔE (kJ/mol)
1	C1-C2-C5-C6 -63°; C7-C8-O9-H27 56°; C2 on C5 equatorial; O9 on C8 equatorial	0.0
2	C1-C2-C5-C6 58°; C7-C8-O9-H27 -64°; C2 on C5 equatorial; O9 on C8 equatorial	0.8
3	C1-C2-C5-C6 -175°; C7-C8-O9-H27 -178°	22.3
4	C1-C2-C5-C6 -54°; C7-C8-O9-H27 -171°	23.1
5	C1-C2-C5-C6 67°; C7-C8-O9-H27 -70°	25.1